**Vibrations, calculated (isolated molecules, harmonic)**

O=C(Cc1ccccc1)NCBr, C9H10BrNO:

Harmonic vibrations (cm^-1): 12, 20, 47, 60, 101, 225, 282, 307, 322, 396, 410, 486, 539, 589, 615, 626, 635, 669, 714, 768, 823, 856, 863, 930, 944, 991, 1001, 1010, 1020, 1051, 1101, 1147, 1174, 1200, 1202, 1229, 1240, 1261, 1307, 1323, 1338, 1365, 1467, 1474, 1489, 1534, 1546, 1632, 1655, 1767, 3062, 3118, 3136, 3173, 3174, 3190, 3200, 3210, 3219, 3614
Zero-point energy: 109.9 kcal/mol
Entropy at 298.15 K (vibrations below 60 cm^-1 counted as 60): 457.1 J/(mol K)
Rotational constants (GHz): 1.073, 0.371, 0.309

O=C(Cc1ccccc1)NCC1CC1, C12H15NO:

Harmonic vibrations (cm^-1): 15, 29, 56, 61, 76, 95, 211, 247, 299, 324, 350, 357, 410, 444, 472, 517, 607, 627, 631, 660, 714, 770, 784, 804, 842, 849, 864, 873, 934, 938, 951, 961, 991, 1008, 1019, 1033, 1050, 1054, 1083, 1099, 1107, 1136, 1173, 1196, 1200, 1202, 1204, 1229, 1231, 1270, 1323, 1326, 1332, 1363, 1371, 1436, 1468, 1476, 1482, 1488, 1520, 1534, 1565, 1631, 1654, 1735, 3053, 3064, 3112, 3114, 3144, 3150, 3157, 3172, 3174, 3188, 3197, 3208, 3232, 3247, 3634
Zero-point energy: 155.3 kcal/mol
Entropy at 298.15 K (vibrations below 60 cm^-1 counted as 60): 484.9 J/(mol K)
Rotational constants (GHz): 1.278, 0.362, 0.330

O=C(Cc1ccccc1)NCCO, C10H13NO2:

Harmonic vibrations (cm^-1): 19, 31, 53, 68, 107, 179, 201, 263, 325, 359, 376, 411, 471, 474, 504, 609, 625, 629, 641, 656, 714, 773, 801, 854, 864, 919, 938, 939, 988, 992, 1010, 1019, 1050, 1100, 1104, 1110, 1141, 1174, 1200, 1205, 1231, 1261, 1288, 1321, 1330, 1332, 1363, 1382, 1403, 1467, 1477, 1488, 1491, 1512, 1534, 1575, 1632, 1654, 1718, 2992, 3052, 3064, 3079, 3112, 3114, 3173, 3174, 3190, 3199, 3210, 3634, 3658
Zero-point energy: 137.2 kcal/mol
Entropy at 298.15 K (vibrations below 60 cm^-1 counted as 60): 464.7 J/(mol K)
Rotational constants (GHz): 1.750, 0.393, 0.371

O=C(Cc1ccccc1)NCCc1ccccc1, C16H17NO:

Harmonic vibrations (cm^-1): 25, 32, 37, 53, 64, 74, 112, 128, 222, 249, 285, 320, 362, 402, 410, 414, 451, 477, 491, 502, 539, 576, 626, 628, 656, 708, 714, 732, 759, 766, 787, 845, 857, 862, 866, 919, 932, 939, 955, 988, 991, 992, 1006, 1009, 1018, 1019, 1048, 1050, 1052, 1091, 1108, 1116, 1167, 1171, 1174, 1198, 1200, 1212, 1223, 1232, 1274, 1301, 1311, 1331, 1340, 1359, 1366, 1373, 1401, 1479, 1484, 1485, 1489, 1492, 1531, 1532, 1553, 1630, 1632, 1652, 1653, 1745, 3045, 3064, 3064, 3100, 3126, 3132, 3163, 3169, 3170, 3179, 3183, 3187, 3194, 3196, 3205, 3206, 3622
Zero-point energy: 184.8 kcal/mol
Entropy at 298.15 K (vibrations below 60 cm^-1 counted as 60): 534.5 J/(mol K)
Rotational constants (GHz): 0.537, 0.382, 0.259

O=C(Cc1ccccc1)NCS, C9H11NOS:

Harmonic vibrations (cm^-1): 19, 29, 63, 90, 94, 220, 266, 321, 326, 352, 406, 411, 490, 494, 604, 620, 629, 658, 693, 714, 765, 789, 846, 864, 901, 933, 940, 991, 1009, 1019, 1050, 1070, 1101, 1110, 1173, 1201, 1204, 1231, 1256, 1305, 1328, 1332, 1337, 1364, 1464, 1466, 1488, 1534, 1548, 1632, 1654, 1736, 2704, 3063, 3102, 3111, 3167, 3172, 3175, 3189, 3198, 3209, 3622
Zero-point energy: 115.6 kcal/mol
Entropy at 298.15 K (vibrations below 60 cm^-1 counted as 60): 453.7 J/(mol K)
Rotational constants (GHz): 1.512, 0.430, 0.385

O=C(Cc1ccccc1)NCc1ccccc1, C15H15NO:

Harmonic vibrations (cm^-1): 10, 18, 26, 52, 62, 78, 169, 206, 245, 311, 323, 332, 405, 410, 410, 470, 489, 506, 591, 612, 627, 628, 632, 658, 713, 714, 765, 774, 828, 838, 863, 866, 872, 932, 937, 939, 991, 993, 1008, 1010, 1017, 1019, 1028, 1050, 1050, 1099, 1100, 1107, 1173, 1173, 1200, 1200, 1204, 1232, 1236, 1257, 1289, 1327, 1333, 1338, 1363, 1365, 1390, 1467, 1482, 1488, 1490, 1533, 1534, 1560, 1631, 1634, 1654, 1654, 1732, 3064, 3066, 3111, 3126, 3168, 3171, 3174, 3178, 3187, 3188, 3196, 3198, 3206, 3209, 3621
Zero-point energy: 166.7 kcal/mol
Entropy at 298.15 K (vibrations below 60 cm^-1 counted as 60): 513.9 J/(mol K)
Rotational constants (GHz): 0.765, 0.271, 0.232